## Reaction energies, calculated (gas phase, 298.15 K, ±0.7 kcal/mol)

reaction,type,reaction enthalpy (kcal/mol)
CSC1CCCC(C2CC2)O1 + OO → CS(=O)C1CCCC(C2CC2)O1 + O,oxidation of the sulfur atom with hydrogen peroxide,-50.2
CSC1CCCC(C2CC2)O1 + ClCl → CSC1OC(C2CC2)CCC1Cl + Cl,chlorination of a saturated carbon,-30.1
CSC1CCCC(C2CC2)O1 + [H][H] → CSC1CCCC(C(C)C)O1,opening of the three-membered ring with hydrogen,-37.3
CSC1CCCC(C2CC2)O1 + [H][H] → CCCC1CCCC(SC)O1,opening of the three-membered ring with hydrogen,-35.6
CSC1CCCC(C=O)O1 + C#N → CSC1CCCC(C(O)C#N)O1,addition of hydrogen cyanide to the carbonyl group,-15.7
CSC1CCCC(C=O)O1 + OO → CSC1CCCC(C(=O)O)O1 + O,oxidation of the C(=O)-H group with hydrogen peroxide,-87.0
CSC1CCCC(C=O)O1 + CN → CN=CC1CCCC(SC)O1 + O,imine formation with methylamine,-5.2
CSC1CCCC(C=O)O1 + ClCl → O=CC1CCCC(SCCl)O1 + Cl,chlorination of a saturated carbon,-27.4